Bond strengths (calculated, gas phase, 298.15 K, from a machine-learned potential, ±0.5 kcal/mol):

NCn1c(O)nnc1S(N)(=O)=O

bond	radicals formed	bond dissociation enthalpy (kcal/mol)
C-O	NCn1[c]nnc1S(N)(=O)=O + [OH]	121.3
N-H	[NH]S(=O)(=O)c1nnc(O)n1CN + [H]	108.7
N-H	[NH]Cn1c(O)nnc1S(N)(=O)=O + [H]	105.2
C-H	N[CH]n1c(O)nnc1S(N)(=O)=O + [H]	94.4
C-S	NCn1[c]nnc1O + N[S](=O)=O	89.7
C-N	[NH2] + [CH2]n1c(O)nnc1S(N)(=O)=O	87.3
O-H	NCn1c([O])nnc1S(N)(=O)=O + [H]	85.3
N-S	NCn1c(O)nnc1[S](=O)=O + [NH2]	83.0
C-N	[CH2]N + NS(=O)(=O)C1=NN=C(O)[N]1	82.8

NCn1cc(C(F)(F)C=O)nn1

bond	radicals formed	bond dissociation enthalpy (kcal/mol)
C-H	NCn1[c]c(C(F)(F)C=O)nn1 + [H]	122.4
N-H	[NH]Cn1cc(C(F)(F)C=O)nn1 + [H]	103.1
C-C	NCn1c[c]nn1 + O=C[C](F)F	102.9
C-F	NCn1cc([C](F)C=O)nn1 + [F]	98.8
C-N	[CH2]N + O=CC(F)(F)C1=C[N]N=N1	95.4
C-H	N[CH]n1cc(C(F)(F)C=O)nn1 + [H]	92.4
C-H	NCn1cc(C(F)(F)[C]=O)nn1 + [H]	92.0
C-N	[NH2] + [CH2]n1cc(C(F)(F)C=O)nn1	84.6
C-C	NCn1cc([C](F)F)nn1 + [CH]=O	77.2

NCn1ccc(COCO)c1

bond	radicals formed	bond dissociation enthalpy (kcal/mol)
C-H	NCn1[c]c(COCO)cc1 + [H]	119.9
C-H	NCn1c[c]c(COCO)c1 + [H]	119.4
C-H	NCn1[c]cc(COCO)c1 + [H]	119.4
C-C	NCn1c[c]cc1 + [CH2]OCO	106.9
O-H	NCn1ccc(COC[O])c1 + [H]	104.6
N-H	[NH]Cn1ccc(COCO)c1 + [H]	102.4
C-O	[CH2]OCc1ccn(CN)c1 + [OH]	98.2
C-H	NCn1ccc(CO[CH]O)c1 + [H]	96.7
C-H	N[CH]n1ccc(COCO)c1 + [H]	92.7
C-O	NCn1ccc(C[O])c1 + [CH2]O	90.0
C-H	NCn1ccc([CH]OCO)c1 + [H]	87.6
C-N	[NH2] + [CH2]n1ccc(COCO)c1	81.9
C-N	[CH2]N + OCOCC1=C[N]C=C1	76.2
C-O	[CH2]c1ccn(CN)c1 + [O]CO	73.5

NCn1cncn1

bond	radicals formed	bond dissociation enthalpy (kcal/mol)
C-H	NCn1cn[c]n1 + [H]	118.4
C-H	NCn1[c]ncn1 + [H]	118.3
N-H	[NH]Cn1cncn1 + [H]	103.5
C-N	[CH2]N + C1=NC=N[N]1	92.7
C-H	N[CH]n1cncn1 + [H]	91.0
C-N	[NH2] + [CH2]n1cncn1	84.2

NCn1nc2cc(C(=O)O)cc(NN)c2n1

bond	radicals formed	bond dissociation enthalpy (kcal/mol)
C-H	NCn1nc2cc(C(=O)O)[c]c(NN)c2n1 + [H]	115.8
C-H	NCn1nc2[c]c(C(=O)O)cc(NN)c2n1 + [H]	114.7
O-H	NCn1nc2cc(C([O])=O)cc(NN)c2n1 + [H]	108.5
C-O	NCn1nc2cc([C]=O)cc(NN)c2n1 + [OH]	108.5
C-C	NCn1nc2c[c]cc(NN)c2n1 + O=[C]O	105.6
N-H	[NH]Cn1nc2cc(C(=O)O)cc(NN)c2n1 + [H]	103.1
C-N	NCn1nc2[c]cc(C(=O)O)cc2n1 + [NH]N	86.6
C-H	N[CH]n1nc2cc(C(=O)O)cc(NN)c2n1 + [H]	84.8
C-N	[NH2] + [CH2]n1nc2cc(C(=O)O)cc(NN)c2n1	83.2
N-H	[NH]Nc1cc(C(=O)O)cc2nn(CN)nc12 + [H]	79.7
C-N	[CH2]N + NNc1cc(C(=O)O)cc2c1=N[N]N=2	76.2
N-H	NCn1nc2cc(C(=O)O)cc([N]N)c2n1 + [H]	71.8
N-N	[NH]c1cc(C(=O)O)cc2nn(CN)nc12 + [NH2]	51.9

NCn1ncc(O)n1

bond	radicals formed	bond dissociation enthalpy (kcal/mol)
C-H	NCn1n[c]c(O)n1 + [H]	120.7
C-O	NCn1n[c]cn1 + [OH]	117.6
N-H	[NH]Cn1ncc(O)n1 + [H]	103.9
C-H	N[CH]n1ncc(O)n1 + [H]	89.7
O-H	NCn1ncc([O])n1 + [H]	87.2
C-N	[CH2]N + OC1=N[N]N=C1	85.5
C-N	[NH2] + [CH2]n1ncc(O)n1	82.5

NCn1nccc1CO

bond	radicals formed	bond dissociation enthalpy (kcal/mol)
C-H	NCn1nc[c]c1CO + [H]	120.0
C-H	NCn1n[c]cc1CO + [H]	117.2
C-C	NCn1[c]ccn1 + [CH2]O	107.7
O-H	NCn1nccc1C[O] + [H]	106.6
N-H	[NH]Cn1nccc1CO + [H]	102.4
C-N	[CH2]N + OCC1=CC=N[N]1	92.9
C-H	N[CH]n1nccc1CO + [H]	90.6
C-N	[NH2] + [CH2]n1nccc1CO	83.8
C-H	NCn1nccc1[CH]O + [H]	83.2
C-O	[CH2]c1ccnn1CN + [OH]	82.3

NCn1nccc1N

bond	radicals formed	bond dissociation enthalpy (kcal/mol)
C-H	NCn1nc[c]c1N + [H]	120.4
C-H	NCn1n[c]cc1N + [H]	116.5
C-N	NCn1[c]ccn1 + [NH2]	109.3
N-H	[NH]Cn1nccc1N + [H]	101.8
C-H	N[CH]n1nccc1N + [H]	91.1
N-H	[NH]c1ccnn1CN + [H]	83.7
C-N	[NH2] + [CH2]n1nccc1N	83.3
C-N	[CH2]N + NC1=CC=N[N]1	75.0